## Calculated conformers (isolated molecules, atoms numbered as in the SMILES, hydrogens last, machine-learned potential, ±0.1 kcal/mol)

### CC(C)(CCO)c1c(CNN)ccc2nc(Cc3ccn[nH]3)sc12

conformer	shape	relative energy (kcal/mol)
1	C1-C2-C4-C5 -80°; C2-C4-C5-O6 169°; C4-C5-O6-H35 63°; C1-C2-C7-C8 -170°; C7-C8-C9-N10 -144°; hydrogen bond N22-H···N15 2.22 Å	0.00
2	C1-C2-C4-C5 -86°; C2-C4-C5-O6 63°; C4-C5-O6-H35 71°; C1-C2-C7-C8 -170°; C7-C8-C9-N10 -145°; hydrogen bond N22-H···N15 2.25 Å	0.17
3	C1-C2-C4-C5 75°; C2-C4-C5-O6 93°; C4-C5-O6-H35 -168°; C1-C2-C7-C8 -178°; C7-C8-C9-N10 -151°; hydrogen bond N22-H···N15 2.19 Å	0.39
4	C1-C2-C4-C5 -74°; C2-C4-C5-O6 172°; C4-C5-O6-H35 169°; C1-C2-C7-C8 180°; C7-C8-C9-N10 -95°; hydrogen bond N22-H···N15 2.23 Å	1.46
5	C1-C2-C4-C5 -73°; C2-C4-C5-O6 -166°; C4-C5-O6-H35 -62°; C1-C2-C7-C8 176°; C7-C8-C9-N10 -93°	1.47

### CC(C)(CCO)c1ccccc1CO

conformer	shape	relative energy (kcal/mol)
1	C1-C2-C4-C5 -179°; C2-C4-C5-O6 73°; C4-C5-O6-H25 -71°; C1-C2-C7-C8 -113°; C11-C12-C13-O14 -77°; hydrogen bond O14-H···O6 1.92 Å	0.00
2	C1-C2-C4-C5 -67°; C2-C4-C5-O6 -81°; C4-C5-O6-H25 171°; C1-C2-C7-C8 -3°; C11-C12-C13-O14 74°; hydrogen bond O14-H···O6 1.89 Å	2.14
3	C1-C2-C4-C5 -176°; C2-C4-C5-O6 140°; C4-C5-O6-H25 -180°; C1-C2-C7-C8 -110°; C11-C12-C13-O14 -75°; hydrogen bond O14-H···O6 1.97 Å	2.42
4	C1-C2-C4-C5 59°; C2-C4-C5-O6 63°; C4-C5-O6-H25 35°; C1-C2-C7-C8 168°; C11-C12-C13-O14 107°; hydrogen bond O14-H···O6 1.88 Å	2.53
5	C1-C2-C4-C5 -61°; C2-C4-C5-O6 -61°; C4-C5-O6-H25 -49°; C1-C2-C7-C8 -9°; C11-C12-C13-O14 87°; hydrogen bond O6-H···O14 2.00 Å	3.27

### CC(C)(CCO)c1ccn[nH]1

conformer	shape	relative energy (kcal/mol)
1	C1-C2-C4-C5 82°; C2-C4-C5-O6 -58°; C4-C5-O6-H22 -169°; C1-C2-C7-C8 130°; hydrogen bond N11-H···O6 2.22 Å	0.00
2	C1-C2-C4-C5 -149°; C2-C4-C5-O6 -66°; C4-C5-O6-H22 -179°; C1-C2-C7-C8 15°; hydrogen bond N11-H···O6 1.91 Å	0.33
3	C1-C2-C4-C5 39°; C2-C4-C5-O6 66°; C4-C5-O6-H22 68°; C1-C2-C7-C8 115°; hydrogen bond N11-H···O6 2.00 Å	0.75
4	C1-C2-C4-C5 174°; C2-C4-C5-O6 -79°; C4-C5-O6-H22 72°; C1-C2-C7-C8 135°	0.76

### CC(C)(CCO)c1cnc(Br)c(NO)n1

conformer	shape	relative energy (kcal/mol)
1	C1-C2-C4-C5 -161°; C2-C4-C5-O6 -57°; C4-C5-O6-H26 71°; C1-C2-C7-C8 4°; C10-C12-N13-O14 -159°; hydrogen bond O6-H···N15 1.97 Å	0.00
2	C1-C2-C4-C5 -63°; C2-C4-C5-O6 -180°; C4-C5-O6-H26 63°; C1-C2-C7-C8 -4°; C10-C12-N13-O14 -168°; hydrogen bond O14-H···N15 1.93 Å	1.02
3	C1-C2-C4-C5 62°; C2-C4-C5-O6 178°; C4-C5-O6-H26 -62°; C1-C2-C7-C8 3°; C10-C12-N13-O14 -167°; hydrogen bond O14-H···N15 1.93 Å	1.11
4	C1-C2-C4-C5 -65°; C2-C4-C5-O6 72°; C4-C5-O6-H26 65°; C1-C2-C7-C8 0°; C10-C12-N13-O14 -167°; hydrogen bond O14-H···N15 1.93 Å	1.46
5	C1-C2-C4-C5 -180°; C2-C4-C5-O6 179°; C4-C5-O6-H26 -64°; C1-C2-C7-C8 55°; C10-C12-N13-O14 -167°; hydrogen bond O14-H···N15 1.93 Å	2.39

### CC(C)(CCO)c1cnncn1

conformer	shape	relative energy (kcal/mol)
1	C1-C2-C4-C5 -48°; C2-C4-C5-O6 -52°; C4-C5-O6-H23 -48°; C1-C2-C7-C8 -37°	0.00
2	C1-C2-C4-C5 65°; C2-C4-C5-O6 -70°; C4-C5-O6-H23 -67°; C1-C2-C7-C8 1°	0.90
3	C1-C2-C4-C5 -180°; C2-C4-C5-O6 175°; C4-C5-O6-H23 178°; C1-C2-C7-C8 61°	0.95
4	C1-C2-C4-C5 62°; C2-C4-C5-O6 174°; C4-C5-O6-H23 63°; C1-C2-C7-C8 3°	1.17
5	C1-C2-C4-C5 -43°; C2-C4-C5-O6 -62°; C4-C5-O6-H23 -175°; C1-C2-C7-C8 -3°	1.77

### CC(C)(CCc1ccccc1)[C@H]1CCCC[C@@H](CCO)CC1

conformer	shape	relative energy (kcal/mol)
1	C1-C2-C4-C5 -73°; C2-C4-C5-C6 175°; C4-C5-C6-C7 93°; C1-C2-C12-C13 -67°; C16-C17-C18-C19 -174°	0.00
2	C1-C2-C4-C5 -169°; C2-C4-C5-C6 -67°; C4-C5-C6-C7 -63°; C1-C2-C12-C13 -61°; C16-C17-C18-C19 -71°	0.14
3	C1-C2-C4-C5 -59°; C2-C4-C5-C6 -180°; C4-C5-C6-C7 177°; C1-C2-C12-C13 173°; C16-C17-C18-C19 -62°	0.24
4	C1-C2-C4-C5 74°; C2-C4-C5-C6 -175°; C4-C5-C6-C7 -90°; C1-C2-C12-C13 -56°; C16-C17-C18-C19 -180°	0.69
5	C1-C2-C4-C5 68°; C2-C4-C5-C6 -72°; C4-C5-C6-C7 -58°; C1-C2-C12-C13 63°; C16-C17-C18-C19 -179°	1.37